## Electron affinities of radicals (calculated, gas phase, 298.15 K, ±0.7 kcal/mol)

radical: anion, electron affinity (kcal/mol)
FC(F)(F)OC12CCCC1COCC2[S]: FC(F)(F)OC12CCCC1COCC2[S-], 59.3
FC(F)(F)OC1CC(Br)C(C(F)(F)F)C2=C(OCN3CC3)[N]N=C21: FC(F)(F)OC1CC(Br)C(C(F)(F)F)c2c1n[n-]c2OCN1CC1, 78.0